Enthalpies of isomers of C8H10N2O2S, calculated (gas phase, 298.15 K, from a machine-learned potential, ±0.01 eV)

{"isomer": "CS(=O)(=O)C/N=C\\c1ccncc1", "delta_h_relative_to_the_lowest_isomer_listed_ev": 0.180}
{"isomer": "CS(=O)(=O)C/N=C/c1ccncc1", "delta_h_relative_to_the_lowest_isomer_listed_ev": 0.000}